Conformers of FC[C@H]1N[C@H]1S, computed (isolated molecules, atoms numbered as in the SMILES, hydrogens last, ±0.004 eV)

conformer	shape	relative energy (eV)
1	F1-C2-C3-N4 -159°; N4-C5-S6-H12 153°	0.000
2	F1-C2-C3-N4 -159°; N4-C5-S6-H12 -68°	0.017
3	F1-C2-C3-N4 79°; N4-C5-S6-H12 -79°	0.027
4	F1-C2-C3-N4 90°; N4-C5-S6-H12 162°	0.032
5	F1-C2-C3-N4 -19°; N4-C5-S6-H12 51°	0.095